## Bonds broken and formed, calculated (gas phase, 298.15 K, bond dissociation enthalpies in kJ/mol, machine-learned potential, ±2 kJ/mol)

CC(=O)C1CC(F)C1 + F (hydrogen fluoride) → CC(=O)F + FC1CCC1 (fluorocyclobutane); broken C-C in CC(=O)C1CC(F)C1 354.2, F-H in F (hydrogen fluoride) 570.3; formed C-F in CC(=O)F 509.2, C-H in FC1CCC1 (fluorocyclobutane) 421.8; ΔH 924.5 - 931.0 = -6.5 kJ/mol